# Calculated tautomers (gas phase, 298.15 K, ±1.9 kJ/mol)

| tautomer A | tautomer B | ΔH (A to B) (kJ/mol) | ΔG (A to B) (kJ/mol) | B at equilibrium (%) |
| --- | --- | --- | --- | --- |
| N=C(O)c1cccc(=S)[nH]1 | NC(=O)c1cccc(S)n1 | -73.9 | -77.1 | >99 |
| N=C(O)c1cccc(S)n1 | NC(=O)c1cccc(S)n1 | -51.8 | -54.4 | >99 |
| NC(=O)c1cccc(=S)[nH]1 | NC(=O)c1cccc(S)n1 | -19.8 | -21.5 | >99 |